Conformers, calculated (gas phase, atoms numbered as in the SMILES, hydrogens last, machine-learned potential, ±0.004 eV)

**O=C(c1nnns1)c1nc[nH]c1Cl**

conformer,shape,relative energy (eV)
1,O1-C2-C3-N4 -1°; O1-C2-C8-N9 -179°,0.000
2,O1-C2-C3-N4 -143°; O1-C2-C8-N9 -163°,0.080
3,O1-C2-C3-N4 -153°; O1-C2-C8-N9 27°,0.129

**C(=N/c1ccccc1)/c1ccc2nnoc2n1**

conformer,shape,relative energy (eV)
1,C1-N2-C3-C4 65°; N2-C1-C9-C10 30°,0.000
2,C1-N2-C3-C4 -63°; N2-C1-C9-C10 -34°,0.001
3,C1-N2-C3-C4 -92°; N2-C1-C9-C10 0°,0.020
4,C1-N2-C3-C4 120°; N2-C1-C9-C10 148°,0.111

**CC(C)c1nc(C#N)co1**

conformer,shape,relative energy (eV)
1,C1-C2-C4-N5 -118°,0.000
2,C1-C2-C4-N5 60°,0.015

**O=Cc1cccnc1C=O**

conformer,shape,relative energy (eV)
1,O1-C2-C3-C4 0°; N7-C8-C9-O10 179°,0.000
2,O1-C2-C3-C4 -168°; N7-C8-C9-O10 34°,0.226

**O=CCC(=S)CF**

conformer,shape,relative energy (eV)
1,O1-C2-C3-C4 -2°; C2-C3-C4-S5 114°; C3-C4-C6-F7 -23°,0.000
2,O1-C2-C3-C4 125°; C2-C3-C4-S5 -114°; C3-C4-C6-F7 18°,0.080
3,O1-C2-C3-C4 -9°; C2-C3-C4-S5 -108°; C3-C4-C6-F7 177°,0.105

**C#C[C@H]1CC[C@H]2[C@@H](OC)[C@@H](S(N)(=O)=O)C[C@](Cl)(/C=N\O)CC[C@H]2N1**

conformer,shape,relative energy (eV)
1,C6-C7-O8-C9 -145°; C7-C10-S11-N12 -58°; C10-S11-N12-H37 126°; C15-C16-C18-N19 19°; C18-N19-O20-H42 179°; C2 on C3 axial; C7 on C6 equatorial; C22 on C23 axial,0.000
2,C6-C7-O8-C9 -136°; C7-C10-S11-N12 68°; C10-S11-N12-H37 113°; C15-C16-C18-N19 -59°; C18-N19-O20-H42 172°; C2 on C3 axial; C7 on C6 equatorial; C22 on C23 axial,0.081
3,C6-C7-O8-C9 -141°; C7-C10-S11-N12 -171°; C10-S11-N12-H37 119°; C15-C16-C18-N19 50°; C18-N19-O20-H42 177°; C2 on C3 axial; C7 on C6 equatorial; C22 on C23 axial,0.158
4,C6-C7-O8-C9 -136°; C7-C10-S11-N12 68°; C10-S11-N12-H37 114°; C15-C16-C18-N19 -58°; C18-N19-O20-H42 171°,0.165
5,C6-C7-O8-C9 -139°; C7-C10-S11-N12 -55°; C10-S11-N12-H37 -112°; C15-C16-C18-N19 -59°; C18-N19-O20-H42 171°,0.208